Computed heats of reaction (isolated molecules, 298.15 K, ±2 to 5 kJ/mol)

reaction: type | reaction enthalpy (kJ/mol)
- NC(=O)c1nncs1 + O ⇌ N + O=C(O)c1nncs1: hydrolysis of the C(=O)-N bond | 23.9
- NC(=O)c1nncs1 + ClCl ⇌ NC(=O)c1nnc(Cl)s1 + Cl: chlorination of the aromatic ring | -105.0
- NC(=O)c1nncs1 + O[N+](=O)[O-] ⇌ NC(=O)c1nnc([N+](=O)[O-])s1 + O: nitration of the aromatic ring with nitric acid | -79.2
- NC(=O)c1nncs1 + C ⇌ Cc1nncs1 + NC=O: exchange of groups with methane | 32.3
- NC(=O)c1nnnc2c(Sc3ccccc3)cccc12 + O ⇌ N + O=C(O)c1nnnc2c(Sc3ccccc3)cccc12: hydrolysis of the C(=O)-N bond | 17.4
- NC(=O)c1nnnc2c(Sc3ccccc3)cccc12 + ClCl ⇌ NC(=O)c1nnnc2c(Sc3ccccc3)c(Cl)ccc12 + Cl: chlorination of the aromatic ring | -105.1
- NC(=O)c1nnnc2c(Sc3ccccc3)cccc12 + ClCl ⇌ NC(=O)c1nnnc2c(Sc3ccc(Cl)cc3)cccc12 + Cl: chlorination of the aromatic ring | -121.0
- NC(=O)c1nnnc2c(Sc3ccccc3)cccc12 + OO ⇌ NC(=O)c1nnnc2c(S(=O)c3ccccc3)cccc12 + O: oxidation of the sulfur atom with hydrogen peroxide | -201.8
- NC(=O)c1nnnc2c(Sc3ccccc3)cccc12 + C ⇌ Cc1nnnc2c(Sc3ccccc3)cccc12 + NC=O: exchange of groups with methane | 39.1
- NC(=O)c1nnnc2c(Sc3ccccc3)cccc12 + O[N+](=O)[O-] ⇌ NC(=O)c1nnnc2c(Sc3ccccc3)cc([N+](=O)[O-])cc12 + O: nitration of the aromatic ring with nitric acid | -114.8
- NC(=O)c1nnnc2c(Sc3ccccc3)cccc12 + O[N+](=O)[O-] ⇌ NC(=O)c1nnnc2c(Sc3ccccc3)c([N+](=O)[O-])ccc12 + O: nitration of the aromatic ring with nitric acid | -86.5
- NC(=O)c1nnno1 + O ⇌ N + O=C(O)c1nnno1: hydrolysis of the C(=O)-N bond | 30.2
- NC(=O)c1nnno1 + C ⇌ Cc1nnno1 + NC=O: exchange of groups with methane | -0.5
- NC(=O)c1nnon1 + O ⇌ N + O=C(O)c1nnon1: hydrolysis of the C(=O)-N bond | 23.0
- NC(=O)c1nnon1 + C ⇌ Cc1nnon1 + NC=O: exchange of groups with methane | 1.7
- NC(=O)c1nonc1Br + C ⇌ Cc1nonc1Br + NC=O: exchange of groups with methane | 11.5
- NC(=O)c1nonc1Br + Cl ⇌ NC(=O)c1nonc1Cl + Br: exchange of bromine for chlorine | 5.5
- NC(=O)c1nonc1Br + O ⇌ N + O=C(O)c1nonc1Br: hydrolysis of the C(=O)-N bond | 23.3
- NC(=O)c1nsc(Cl)n1 + O ⇌ N + O=C(O)c1nsc(Cl)n1: hydrolysis of the C(=O)-N bond | 22.8